Isomers (calculated, isolated molecules, 298.15 K)

C17H19N (±0.3 kcal/mol)

isomer: ΔH relative to the lowest isomer listed (kcal/mol)
CC(C)c1cccc(/C=C/c2ccc(N)cc2)c1: 0.0
CC(C)c1cccc(/C=C\c2ccc(N)cc2)c1: 2.2

C7H12N2O3S (±0.2 kcal/mol)

CC(=O)N[C@H]1CCO[C@H]1SC(N)=O: 0.1
CC(=O)N[C@H]1CCO[C@@H]1SC(N)=O: 0.0

C9H13F3O3 (±0.2 kcal/mol)

CC(=O)O[C@@H]1CC[C@H](OC(F)(F)F)CC1: 0.1
CC(=O)O[C@@H]1CC[C@@H](OC(F)(F)F)CC1: 0.0

C11H15NOS (±0.2 kcal/mol)

C=C[C@H](O/C=C/c1cccs1)N(C)C: 0.9
C=C[C@H](O/C=C\c1cccs1)N(C)C: 0.0

C12H16O (±0.6 kcal/mol)

CC/C=C/[C@H](O)c1ccc(C)cc1: 0.0
C=CO[C@H](/C=C\C#CC)C1CCC1: 74.2

C12H22N2O2 (±0.7 kcal/mol)

CN(C)[C@H]1NCCC[C@@H]1OC(=O)C1CCC1: 0.0
C1C[C@H]2CC[C@@H]3NCOC[C@H]3O[C@@H]2CCN1: 2.1

C8H16O3S (±0.5 kcal/mol)

CSCOC(=O)[C@H](O)C(C)(C)C: 0.0
CC(C)(C)CC(=O)CS(C)(=O)=O: 6.9
C[C@H](CCC1CC1)OS(C)(=O)=O: 24.8

C7H15NO3 (±0.2 kcal/mol)

CN(C)C[C@H](O)[C@H](O)[C@@H]1CO1: 0.0
CN(C)C[C@H](O)[C@H](O)[C@H]1CO1: 0.1
CN(C)C[C@H](O)[C@@H](O)[C@H]1CO1: 0.5
CN(C)C[C@H](O)[C@@H](O)[C@@H]1CO1: 0.2